Bond dissociation enthalpies, computed (gas phase, 298.15 K, ±2 kJ/mol)

CC#CC=C(C)S(C)=O

bond: radicals formed; bond dissociation enthalpy (kJ/mol)
- C-C: methyl radical, [CH3] + [C]#CC=C(C)S(C)=O; 517
- C-C: [C]#CC + [CH]=C(C)S(C)=O; 580
- C-C: CC#CC=[C]S(C)=O + methyl radical, [CH3]; 431
- C-S: C[C]=CC#CC + C[S]=O; 271
- C-S: CC#CC=C(C)[S]=O + methyl radical, [CH3]; 210
- C-H: [CH2]C#CC=C(C)S(C)=O + hydrogen atom, [H]; 366
- C-H: CC#C[C]=C(C)S(C)=O + hydrogen atom, [H]; 422
- C-H: [CH2]C(=CC#CC)S(C)=O + hydrogen atom, [H]; 354
- C-H: [CH2]S(=O)C(C)=CC#CC + hydrogen atom, [H]; 427

c1cnc2onnc2c1

- C-H: [c]1cnc2onnc2c1 + hydrogen atom, [H]; 481
- C-H: [c]1ccc2nnoc2n1 + hydrogen atom, [H]; 456
- C-H: [c]1ccnc2onnc12 + hydrogen atom, [H]; 480

CS(=O)CC(O)CO

- C-S: methyl radical, [CH3] + O=[S]CC(O)CO; 235
- C-S: C[S]=O + [CH2]C(O)CO; 242
- C-C: [CH2]S(C)=O + O[CH]CO; 376
- C-O: CS(=O)C[CH]CO + hydroxyl radical, [OH]; 393
- C-C: CS(=O)C[CH]O + [CH2]O; 346
- C-O: [CH2]C(O)CS(C)=O + hydroxyl radical, [OH]; 407
- C-H: [CH2]S(=O)CC(O)CO + hydrogen atom, [H]; 421
- C-H: CS(=O)[CH]C(O)CO + hydrogen atom, [H]; 417
- C-H: CS(=O)C[C](O)CO + hydrogen atom, [H]; 377
- O-H: CS(=O)CC([O])CO + hydrogen atom, [H]; 453
- C-H: CS(=O)CC(O)[CH]O + hydrogen atom, [H]; 400
- O-H: CS(=O)CC(O)C[O] + hydrogen atom, [H]; 448